## Bond lengths and angles (computed, isolated molecules, atoms numbered as in the SMILES, hydrogens last)

### CC(C)(B(O)O[Si](C)(C)C)c1ccccc1N

bond: length (Å)
- C1-C2: 1.539
- C2-C3: 1.537
- C2-B4: 1.601
- B4-O5: 1.370
- B4-O6: 1.357
- O6-Si7: 1.661
- Si7-C8: 1.858
- Si7-C9: 1.859
- Si7-C10: 1.858
- C2-C11: 1.519
- C11:C12: 1.395
- C12:C13: 1.392
- C13:C14: 1.388
- C14:C15: 1.389
- C15:C16: 1.394
- C16-N17: 1.404
- C16:C11: 1.410

angle: value (degrees)
- C1-C2-C3: 106.8
- C1-C2-B4: 104.8
- C1-C2-C11: 112.0
- C3-C2-B4: 112.7
- C3-C2-C11: 110.5
- B4-C2-C11: 109.8
- C2-B4-O5: 121.0
- C2-B4-O6: 120.2
- O5-B4-O6: 118.4
- B4-O6-Si7: 130.5
- O6-Si7-C8: 109.8
- O6-Si7-C9: 108.9
- O6-Si7-C10: 105.2
- C8-Si7-C9: 111.1

### c1nncn1CS[C@@H]1CCN[C@H]2OCCCC[C@H]21

bond: length (Å)
- C1:N2: 1.306
- N2:N3: 1.384
- N3:C4: 1.306
- C4:N5: 1.363
- N5-C6: 1.447
- C6-S7: 1.803
- S7-C8: 1.823
- C8-C9: 1.528
- C9-C10: 1.528
- C10-N11: 1.462
- N11-C12: 1.451
- C12-O13: 1.410
- O13-C14: 1.418
- C14-C15: 1.526
- C15-C16: 1.528
- C16-C17: 1.530
- C17-C18: 1.530
- N5:C1: 1.362
- C18-C8: 1.533
- C18-C12: 1.543

angle: value (degrees)
- N2-C1-N5: 111.0
- C1-N2-N3: 107.1
- N2-N3-C4: 106.9
- N3-C4-N5: 111.1
- C4-N5-C6: 127.8
- C4-N5-C1: 103.9
- C6-N5-C1: 128.0
- N5-C6-S7: 113.6
- C6-S7-C8: 98.7
- S7-C8-C9: 110.4
- S7-C8-C18: 112.1
- C9-C8-C18: 110.3
- C8-C9-C10: 111.4
- C9-C10-N11: 113.5